**Conformers (computed, isolated molecules, atoms numbered as in the SMILES, hydrogens last, machine-learned potential, ±0.4 kJ/mol)**

OCCC1NCCN1

conformer: shape | ΔE (kJ/mol)
1: H9-O1-C2-C3 51°; O1-C2-C3-C4 -65°; C2-C3-C4-N5 64°; hydrogen bond O1-H···N5 2.04 Å | 0.0
2: H9-O1-C2-C3 49°; O1-C2-C3-C4 -65°; C2-C3-C4-N5 65°; hydrogen bond O1-H···N5 2.04 Å | 3.4
3: H9-O1-C2-C3 43°; O1-C2-C3-C4 -65°; C2-C3-C4-N5 -60°; hydrogen bond O1-H···N8 1.96 Å | 4.5
4: H9-O1-C2-C3 -69°; O1-C2-C3-C4 45°; C2-C3-C4-N5 42° | 9.7
5: H9-O1-C2-C3 -179°; O1-C2-C3-C4 73°; C2-C3-C4-N5 -70°; hydrogen bond N5-H···O1 2.10 Å | 11.8

OCC[C@H]1NCc2ccccc2[C@H]1CCO

1: H17-O1-C2-C3 40°; O1-C2-C3-C4 -68°; C2-C3-C4-N5 65°; C12-C13-C14-C15 53°; C13-C14-C15-O16 74°; hydrogen bond O1-H···N5 1.95 Å; hydrogen bond N5-H···O16 2.00 Å | 0.0
2: H17-O1-C2-C3 176°; O1-C2-C3-C4 72°; C2-C3-C4-N5 168°; C12-C13-C14-C15 57°; C13-C14-C15-O16 73°; hydrogen bond O16-H···N5 1.88 Å | 5.1
3: H17-O1-C2-C3 66°; O1-C2-C3-C4 64°; C2-C3-C4-N5 70°; C12-C13-C14-C15 53°; C13-C14-C15-O16 77°; hydrogen bond N5-H···O16 2.04 Å | 16.0
4: H17-O1-C2-C3 67°; O1-C2-C3-C4 -180°; C2-C3-C4-N5 72°; C12-C13-C14-C15 -59°; C13-C14-C15-O16 -59° | 19.3
5: H17-O1-C2-C3 -173°; O1-C2-C3-C4 66°; C2-C3-C4-N5 72°; C12-C13-C14-C15 -64°; C13-C14-C15-O16 -65° | 20.6

OCC[C@H]1NCc2ccccc2[C@@H]1CCO

1: H17-O1-C2-C3 43°; O1-C2-C3-C4 -68°; C2-C3-C4-N5 64°; C12-C13-C14-C15 111°; C13-C14-C15-O16 -180°; hydrogen bond O1-H···N5 1.97 Å | 0.0
2: H17-O1-C2-C3 42°; O1-C2-C3-C4 -66°; C2-C3-C4-N5 65°; C12-C13-C14-C15 -51°; C13-C14-C15-O16 92°; hydrogen bond O1-H···N5 1.97 Å | 4.8
3: H17-O1-C2-C3 -69°; O1-C2-C3-C4 44°; C2-C3-C4-N5 43°; C12-C13-C14-C15 -43°; C13-C14-C15-O16 -59° | 5.2
4: H17-O1-C2-C3 -174°; O1-C2-C3-C4 67°; C2-C3-C4-N5 69°; C12-C13-C14-C15 -65°; C13-C14-C15-O16 169° | 7.7
5: H17-O1-C2-C3 -21°; O1-C2-C3-C4 74°; C2-C3-C4-N5 71°; C12-C13-C14-C15 173°; C13-C14-C15-O16 78°; hydrogen bond O1-H···O16 2.01 Å | 8.7

OCC[C@H]1Nc2ccnnc2C[C@H]1CCF

1: H17-O1-C2-C3 62°; O1-C2-C3-C4 46°; C2-C3-C4-N5 45°; C12-C13-C14-C15 -175°; C13-C14-C15-F16 -74° | 0.0
2: H17-O1-C2-C3 70°; O1-C2-C3-C4 46°; C2-C3-C4-N5 42°; C12-C13-C14-C15 -70°; C13-C14-C15-F16 -62° | 4.2
3: H17-O1-C2-C3 180°; O1-C2-C3-C4 -65°; C2-C3-C4-N5 74°; C12-C13-C14-C15 61°; C13-C14-C15-F16 -173°; hydrogen bond N5-H···O1 2.06 Å | 4.6
4: H17-O1-C2-C3 53°; O1-C2-C3-C4 61°; C2-C3-C4-N5 160°; C12-C13-C14-C15 -117°; C13-C14-C15-F16 -68° | 4.6
5: H17-O1-C2-C3 68°; O1-C2-C3-C4 57°; C2-C3-C4-N5 68°; C12-C13-C14-C15 -63°; C13-C14-C15-F16 -58° | 6.8

OCC[C@H]1Nc2ccnnc2C[C@@H]1CCF

1: H17-O1-C2-C3 170°; O1-C2-C3-C4 48°; C2-C3-C4-N5 47°; C12-C13-C14-C15 73°; C13-C14-C15-F16 62° | 0.0
2: H17-O1-C2-C3 -179°; O1-C2-C3-C4 -69°; C2-C3-C4-N5 66°; C12-C13-C14-C15 54°; C13-C14-C15-F16 172°; hydrogen bond N5-H···O1 2.00 Å | 1.4
3: H17-O1-C2-C3 -73°; O1-C2-C3-C4 -62°; C2-C3-C4-N5 71°; C12-C13-C14-C15 67°; C13-C14-C15-F16 174°; hydrogen bond N5-H···O1 2.25 Å | 5.7
4: H17-O1-C2-C3 171°; O1-C2-C3-C4 49°; C2-C3-C4-N5 48°; C12-C13-C14-C15 74°; C13-C14-C15-F16 178° | 5.8
5: H17-O1-C2-C3 177°; O1-C2-C3-C4 173°; C2-C3-C4-N5 -69°; C12-C13-C14-C15 59°; C13-C14-C15-F16 59° | 8.7

OCC[C@H]1O[C@H](CN[C@H]2CNC[C@@H]2O)[C@H]2SCNC[C@@H]21

1: H21-O1-C2-C3 -72°; O1-C2-C3-C4 -79°; C2-C3-C4-O5 -69°; O5-C6-C7-N8 -56°; C6-C7-N8-C9 -176°; C6 on C15 equatorial; C4 on C20 equatorial | 0.0
2: H21-O1-C2-C3 -65°; O1-C2-C3-C4 173°; C2-C3-C4-O5 -65°; O5-C6-C7-N8 -55°; C6-C7-N8-C9 -178°; C6 on C15 equatorial; C4 on C20 equatorial | 2.1
3: H21-O1-C2-C3 44°; O1-C2-C3-C4 -71°; C2-C3-C4-O5 58°; O5-C6-C7-N8 170°; C6-C7-N8-C9 154°; C6 on C15 equatorial; C4 on C20 equatorial; hydrogen bond O1-H···O5 1.97 Å | 3.2
4: H21-O1-C2-C3 43°; O1-C2-C3-C4 -71°; C2-C3-C4-O5 58°; O5-C6-C7-N8 -59°; C6-C7-N8-C9 -150°; C6 on C15 equatorial; C4 on C20 equatorial; hydrogen bond O1-H···O5 1.96 Å | 5.5
5: H21-O1-C2-C3 -177°; O1-C2-C3-C4 -80°; C2-C3-C4-O5 -67°; O5-C6-C7-N8 79°; C6-C7-N8-C9 -50°; hydrogen bond O14-H···O5 1.98 Å | 10.7